**Computed bond lengths and angles (gas phase, atoms numbered as in the SMILES, hydrogens last)**

CCN(C(=O)O)C(F)F:

| bond | length (Å) |
| --- | --- |
| C1-C2 | 1.518 |
| C2-N3 | 1.466 |
| N3-C4 | 1.365 |
| C4=O5 | 1.208 |
| C4-O6 | 1.349 |
| N3-C7 | 1.408 |
| C7-F8 | 1.358 |
| C7-F9 | 1.358 |

| angle | value (degrees) |
| --- | --- |
| C1-C2-N3 | 112.8 |
| C2-N3-C4 | 123.6 |
| C2-N3-C7 | 118.8 |
| C4-N3-C7 | 117.6 |
| N3-C4-O5 | 125.8 |
| N3-C4-O6 | 111.1 |
| O5-C4-O6 | 123.2 |
| N3-C7-F8 | 110.2 |
| N3-C7-F9 | 110.5 |
| F8-C7-F9 | 105.3 |

CCN(C(=O)O)S(C)(=O)=O:

| bond | length (Å) |
| --- | --- |
| C1-C2 | 1.515 |
| C2-N3 | 1.480 |
| N3-C4 | 1.421 |
| C4=O5 | 1.198 |
| C4-O6 | 1.324 |
| N3-S7 | 1.645 |
| S7-C8 | 1.760 |
| S7=O9 | 1.436 |
| S7=O10 | 1.421 |

| angle | value (degrees) |
| --- | --- |
| C1-C2-N3 | 111.5 |
| C2-N3-C4 | 115.9 |
| C2-N3-S7 | 117.1 |
| C4-N3-S7 | 126.4 |
| N3-C4-O5 | 119.9 |
| N3-C4-O6 | 117.3 |
| O5-C4-O6 | 122.9 |
| N3-S7-C8 | 104.4 |
| N3-S7-O9 | 107.6 |
| N3-S7-O10 | 107.8 |
| C8-S7-O9 | 107.5 |
| C8-S7-O10 | 108.4 |
| O9-S7-O10 | 120.1 |